Conformers (computed, gas phase, atoms numbered as in the SMILES, hydrogens last, machine-learned potential, ±0.4 kJ/mol)

C[C@H](O)/C=C\C(=O)CC(=O)O:

conformer	shape	energy above the lowest (kJ/mol)
1	C1-C2-O3-H16 169°; C1-C2-C4-C5 -167°; C4-C5-C6-O7 -21°; C5-C6-C8-C9 69°; C6-C8-C9-O10 -12°; hydrogen bond O3-H···O7 2.02 Å	0.0
2	C1-C2-O3-H16 167°; C1-C2-C4-C5 -170°; C4-C5-C6-O7 -16°; C5-C6-C8-C9 62°; C6-C8-C9-O10 -83°; hydrogen bond O3-H···O7 2.00 Å	0.1
3	C1-C2-O3-H16 167°; C1-C2-C4-C5 -169°; C4-C5-C6-O7 -16°; C5-C6-C8-C9 -66°; C6-C8-C9-O10 0°; hydrogen bond O3-H···O7 1.99 Å	0.2
4	C1-C2-O3-H16 60°; C1-C2-C4-C5 -85°; C4-C5-C6-O7 12°; C5-C6-C8-C9 171°; C6-C8-C9-O10 -171°; hydrogen bond O11-H···O7 1.72 Å	2.2

C[C@H](O)/C=C/C(=O)CCl:

conformer	shape	energy above the lowest (kJ/mol)
1	C1-C2-O3-H14 175°; C1-C2-C4-C5 113°; C4-C5-C6-O7 1°; C5-C6-C8-Cl9 54°	0.0
2	C1-C2-O3-H14 175°; C1-C2-C4-C5 110°; C4-C5-C6-O7 -6°; C5-C6-C8-Cl9 -52°	1.3
3	C1-C2-O3-H14 52°; C1-C2-C4-C5 118°; C4-C5-C6-O7 -4°; C5-C6-C8-Cl9 -55°	1.8
4	C1-C2-O3-H14 57°; C1-C2-C4-C5 123°; C4-C5-C6-O7 3°; C5-C6-C8-Cl9 56°	2.0
5	C1-C2-O3-H14 178°; C1-C2-C4-C5 -121°; C4-C5-C6-O7 174°; C5-C6-C8-Cl9 -70°	2.5